**Deprotonation enthalpies (calculated, isolated molecules, 298.15 K, machine-learned potential, ±0.6 kcal/mol)**

**c1cnc2c(c1)C(OCC1CCSC1)CCN2**

| ion formed | atom | deprotonation enthalpy (kcal/mol) |
| --- | --- | --- |
| c1cnc2c(c1)C(OCC1CCSC1)CC[N-]2 | N | 359.6 |

**CS(=O)(=O)c1ccc([N+](=O)[O-])cc1CN**

| ion formed | atom | deprotonation enthalpy (kcal/mol) |
| --- | --- | --- |
| [CH2-]S(=O)(=O)c1ccc([N+](=O)[O-])cc1CN | C | 348.0 |
| CS(=O)(=O)c1ccc([N+](=O)[O-])cc1C[NH-] | N | 365.6 |

**CCC1CC(Cl)OC1=O**

| ion formed | atom | deprotonation enthalpy (kcal/mol) |
| --- | --- | --- |
| CC[C-]1CC(Cl)OC1=O | C | 358.0 |

**C#CC(C)(C)CC(=O)O**

| ion formed | atom | deprotonation enthalpy (kcal/mol) |
| --- | --- | --- |
| C#CC(C)(C)CC(=O)[O-] | O | 340.4 |
| [C-]#CC(C)(C)CC(=O)O | C | 360.3 |
| C#CC(C)(C)[CH-]C(=O)O | C | 363.0 |

**NCC1CCC1=O**

| ion formed | atom | deprotonation enthalpy (kcal/mol) |
| --- | --- | --- |
| NCC1C[CH-]C1=O | C | 362.0 |
| NC[C-]1CCC1=O | C | 362.9 |
| [NH-]CC1CCC1=O | N | 386.3 |

**CC(C)C(CC=O)C1(F)CCC1C(=O)Nc1coc([N+](=O)[O-])n1**

| ion formed | atom | deprotonation enthalpy (kcal/mol) |
| --- | --- | --- |
| CC(C)C(CC=O)C1(F)CCC1C(=O)[N-]c1coc([N+](=O)[O-])n1 | N | 327.7 |
| CC(C)C([CH-]C=O)C1(F)CCC1C(=O)Nc1coc([N+](=O)[O-])n1 | C | 329.0 |
| CC(C)C(CC=O)C1(F)CC[C-]1C(=O)Nc1coc([N+](=O)[O-])n1 | C | 346.0 |

**CS(=O)(=O)c1nc(F)cc(C(F)(F)F)n1**

| ion formed | atom | deprotonation enthalpy (kcal/mol) |
| --- | --- | --- |
| [CH2-]S(=O)(=O)c1nc(F)cc(C(F)(F)F)n1 | C | 350.9 |